## Bond dissociation enthalpy by substituent (computed, isolated molecules, 298.15 K, ±0.4 kcal/mol)

{"substituent": "4-nitrophenyl", "molecule": "(4-nitrophenyl)cyclopropane (O=[N+]([O-])c1ccc(C2CC2)cc1)", "product": "O=[N+]([O-])c1ccc([C]2CC2)cc1 + [H]", "bond_dissociation_enthalpy_kcal_per_mol": 96.9}
{"substituent": "dimethylamino", "molecule": "dimethylaminocyclopropane (CN(C)C1CC1)", "product": "CN(C)[C]1CC1 + [H]", "bond_dissociation_enthalpy_kcal_per_mol": 99.1}
{"substituent": "ethynyl", "molecule": "ethynylcyclopropane (C#CC1CC1)", "product": "C#C[C]1CC1 + [H]", "bond_dissociation_enthalpy_kcal_per_mol": 99.5}
{"substituent": "silyl", "molecule": "silylcyclopropane ([SiH3]C1CC1)", "product": "[SiH3][C]1CC1 + [H]", "bond_dissociation_enthalpy_kcal_per_mol": 102.6}
{"substituent": "isopropyl", "molecule": "isopropylcyclopropane (CC(C)C1CC1)", "product": "CC(C)[C]1CC1 + [H]", "bond_dissociation_enthalpy_kcal_per_mol": 106.4}